## Proton affinities (calculated, isolated molecules, 298.15 K, ±2 kJ/mol)

### CC(C)(C)c1ccc(S(C)(=O)=O)cn1

| ion formed | atom | proton affinity (kJ/mol) |
| --- | --- | --- |
| CC(C)(C)c1ccc(S(C)(=O)=O)c[nH+]1 | N | 926.5 |
| CC(C)(C)c1ccc(S(C)(=O)=[OH+])cn1 | O | 821.4 |

### CN(C)c1cccc(C(=O)NCS)c1

| ion formed | atom | proton affinity (kJ/mol) |
| --- | --- | --- |
| C[NH+](C)c1cccc(C(=O)NCS)c1 | N | 932.9 |
| CN(C)c1cccc(C(=[OH+])NCS)c1 | O | 916.6 |

### CSc1cc2ccc(OC(C)=O)cc2o1

| ion formed | atom | proton affinity (kJ/mol) |
| --- | --- | --- |
| CSc1cc2ccc(OC(C)=[OH+])cc2o1 | O | 848.7 |
| C[SH+]c1cc2ccc(OC(C)=O)cc2o1 | S | 827.6 |
| CSc1cc2ccc([OH+]C(C)=O)cc2o1 | O | 773.9 |

### COCNC[N+](=O)[O-]

| ion formed | atom | proton affinity (kJ/mol) |
| --- | --- | --- |
| C[OH+]CNC[N+](=O)[O-] | O | 848.4 |
| COC[NH2+]C[N+](=O)[O-] | N | 843.5 |

### C=CS(=O)(=O)CCC1CO1

| ion formed | atom | proton affinity (kJ/mol) |
| --- | --- | --- |
| C=CS(=O)(=O)CCC1C[OH+]1 | O | 872.1 |